Bond dissociation enthalpies (computed, gas phase, 298.15 K, from a machine-learned potential, ±0.5 kcal/mol)

N#CCCCCS:

{"bond": "C-S", "radicals_formed": "[CH2]CCCC#N + [SH]", "bond_dissociation_enthalpy_kcal_per_mol": 74.6}
{"bond": "C-C", "radicals_formed": "[CH2]C#N + [CH2]CCS", "bond_dissociation_enthalpy_kcal_per_mol": 83.4}
{"bond": "C-C", "radicals_formed": "[CH2]CCC#N + [CH2]S", "bond_dissociation_enthalpy_kcal_per_mol": 83.6}
{"bond": "S-H", "radicals_formed": "N#CCCCC[S] + [H]", "bond_dissociation_enthalpy_kcal_per_mol": 86.9}
{"bond": "C-C", "radicals_formed": "[CH2]CC#N + [CH2]CS", "bond_dissociation_enthalpy_kcal_per_mol": 89.9}
{"bond": "C-H", "radicals_formed": "N#C[CH]CCCS + [H]", "bond_dissociation_enthalpy_kcal_per_mol": 92.6}
{"bond": "C-H", "radicals_formed": "N#CCCC[CH]S + [H]", "bond_dissociation_enthalpy_kcal_per_mol": 93.5}
{"bond": "C-H", "radicals_formed": "N#CCC[CH]CS + [H]", "bond_dissociation_enthalpy_kcal_per_mol": 98.3}
{"bond": "C-H", "radicals_formed": "N#CC[CH]CCS + [H]", "bond_dissociation_enthalpy_kcal_per_mol": 100.5}
{"bond": "C-C", "radicals_formed": "[C]#N + [CH2]CCCS", "bond_dissociation_enthalpy_kcal_per_mol": 121.4}

N#CCCCC[N+](=O)[O-]:

{"bond": "C-N", "radicals_formed": "[CH2]CCCC#N + O=[N+][O-]", "bond_dissociation_enthalpy_kcal_per_mol": 62.0}
{"bond": "C-C", "radicals_formed": "[CH2]C#N + [CH2]CC[N+](=O)[O-]", "bond_dissociation_enthalpy_kcal_per_mol": 83.9}
{"bond": "C-C", "radicals_formed": "[CH2]CCC#N + [CH2][N+](=O)[O-]", "bond_dissociation_enthalpy_kcal_per_mol": 91.1}
{"bond": "C-C", "radicals_formed": "[CH2]CC#N + [CH2]C[N+](=O)[O-]", "bond_dissociation_enthalpy_kcal_per_mol": 92.3}
{"bond": "C-H", "radicals_formed": "N#C[CH]CCC[N+](=O)[O-] + [H]", "bond_dissociation_enthalpy_kcal_per_mol": 93.2}
{"bond": "C-H", "radicals_formed": "N#CCCC[CH][N+](=O)[O-] + [H]", "bond_dissociation_enthalpy_kcal_per_mol": 97.2}
{"bond": "C-H", "radicals_formed": "N#CCC[CH]C[N+](=O)[O-] + [H]", "bond_dissociation_enthalpy_kcal_per_mol": 100.1}
{"bond": "C-H", "radicals_formed": "N#CC[CH]CC[N+](=O)[O-] + [H]", "bond_dissociation_enthalpy_kcal_per_mol": 100.2}
{"bond": "C-C", "radicals_formed": "[C]#N + [CH2]CCC[N+](=O)[O-]", "bond_dissociation_enthalpy_kcal_per_mol": 121.3}

N#CCCCF:

{"bond": "C-C", "radicals_formed": "[CH2]C#N + [CH2]CF", "bond_dissociation_enthalpy_kcal_per_mol": 84.2}
{"bond": "C-C", "radicals_formed": "[CH2]CC#N + [CH2]F", "bond_dissociation_enthalpy_kcal_per_mol": 93.3}
{"bond": "C-H", "radicals_formed": "N#C[CH]CCF + [H]", "bond_dissociation_enthalpy_kcal_per_mol": 93.8}
{"bond": "C-H", "radicals_formed": "N#CCC[CH]F + [H]", "bond_dissociation_enthalpy_kcal_per_mol": 100.3}
{"bond": "C-H", "radicals_formed": "N#CC[CH]CF + [H]", "bond_dissociation_enthalpy_kcal_per_mol": 102.1}
{"bond": "C-F", "radicals_formed": "[CH2]CCC#N + [F]", "bond_dissociation_enthalpy_kcal_per_mol": 113.2}
{"bond": "C-C", "radicals_formed": "[C]#N + [CH2]CCF", "bond_dissociation_enthalpy_kcal_per_mol": 121.2}

N#CCCCP(=O)(O)O:

{"bond": "C-C", "radicals_formed": "[CH2]C#N + [CH2]CP(=O)(O)O", "bond_dissociation_enthalpy_kcal_per_mol": 82.9}
{"bond": "C-C", "radicals_formed": "[CH2]CC#N + [CH2]P(=O)(O)O", "bond_dissociation_enthalpy_kcal_per_mol": 91.2}
{"bond": "C-P", "radicals_formed": "[CH2]CCC#N + O=[P](O)O", "bond_dissociation_enthalpy_kcal_per_mol": 92.4}
{"bond": "C-H", "radicals_formed": "N#C[CH]CCP(=O)(O)O + [H]", "bond_dissociation_enthalpy_kcal_per_mol": 93.2}
{"bond": "C-H", "radicals_formed": "N#CC[CH]CP(=O)(O)O + [H]", "bond_dissociation_enthalpy_kcal_per_mol": 99.1}
{"bond": "C-H", "radicals_formed": "N#CCC[CH]P(=O)(O)O + [H]", "bond_dissociation_enthalpy_kcal_per_mol": 99.7}
{"bond": "O-H", "radicals_formed": "N#CCCCP([O])(=O)O + [H]", "bond_dissociation_enthalpy_kcal_per_mol": 114.6}
{"bond": "O-P", "radicals_formed": "N#CCCC[P](=O)O + [OH]", "bond_dissociation_enthalpy_kcal_per_mol": 121.0}
{"bond": "C-C", "radicals_formed": "[C]#N + [CH2]CCP(=O)(O)O", "bond_dissociation_enthalpy_kcal_per_mol": 121.5}

N#Cc1ccc(CCCCl)cc1:

{"bond": "C-C", "radicals_formed": "[CH2]c1ccc(C#N)cc1 + [CH2]CCl", "bond_dissociation_enthalpy_kcal_per_mol": 77.5}
{"bond": "C-Cl", "radicals_formed": "[CH2]CCc1ccc(C#N)cc1 + [Cl]", "bond_dissociation_enthalpy_kcal_per_mol": 85.8}
{"bond": "C-H", "radicals_formed": "N#Cc1ccc([CH]CCCl)cc1 + [H]", "bond_dissociation_enthalpy_kcal_per_mol": 88.9}
{"bond": "C-C", "radicals_formed": "[CH2]Cc1ccc(C#N)cc1 + [CH2]Cl", "bond_dissociation_enthalpy_kcal_per_mol": 89.8}
{"bond": "C-H", "radicals_formed": "N#Cc1ccc(CC[CH]Cl)cc1 + [H]", "bond_dissociation_enthalpy_kcal_per_mol": 97.9}
{"bond": "C-H", "radicals_formed": "N#Cc1ccc(C[CH]CCl)cc1 + [H]", "bond_dissociation_enthalpy_kcal_per_mol": 98.8}
{"bond": "C-C", "radicals_formed": "N#Cc1cc[c]cc1 + [CH2]CCCl", "bond_dissociation_enthalpy_kcal_per_mol": 104.7}
{"bond": "C-H", "radicals_formed": "N#Cc1c[c]c(CCCCl)cc1 + [H]", "bond_dissociation_enthalpy_kcal_per_mol": 113.9}
{"bond": "C-H", "radicals_formed": "N#Cc1[c]cc(CCCCl)cc1 + [H]", "bond_dissociation_enthalpy_kcal_per_mol": 114.4}
{"bond": "C-C", "radicals_formed": "[C]#N + ClCCCc1cc[c]cc1", "bond_dissociation_enthalpy_kcal_per_mol": 134.2}

NC(=O)CCCB(O)O:

{"bond": "C-C", "radicals_formed": "[CH2]CC(N)=O + [CH2]B(O)O", "bond_dissociation_enthalpy_kcal_per_mol": 88.8}
{"bond": "C-C", "radicals_formed": "[CH2]C(N)=O + [CH2]CB(O)O", "bond_dissociation_enthalpy_kcal_per_mol": 88.8}
{"bond": "C-C", "radicals_formed": "N[C]=O + [CH2]CCB(O)O", "bond_dissociation_enthalpy_kcal_per_mol": 90.9}
{"bond": "C-H", "radicals_formed": "NC(=O)[CH]CCB(O)O + [H]", "bond_dissociation_enthalpy_kcal_per_mol": 93.5}
{"bond": "C-H", "radicals_formed": "NC(=O)CC[CH]B(O)O + [H]", "bond_dissociation_enthalpy_kcal_per_mol": 96.7}
{"bond": "C-H", "radicals_formed": "NC(=O)C[CH]CB(O)O + [H]", "bond_dissociation_enthalpy_kcal_per_mol": 97.0}
{"bond": "C-N", "radicals_formed": "[NH2] + O=[C]CCCB(O)O", "bond_dissociation_enthalpy_kcal_per_mol": 102.2}
{"bond": "C-B", "radicals_formed": "[CH2]CCC(N)=O + O[B]O", "bond_dissociation_enthalpy_kcal_per_mol": 107.3}
{"bond": "O-H", "radicals_formed": "NC(=O)CCCB([O])O + [H]", "bond_dissociation_enthalpy_kcal_per_mol": 114.0}
{"bond": "N-H", "radicals_formed": "[NH]C(=O)CCCB(O)O + [H]", "bond_dissociation_enthalpy_kcal_per_mol": 114.6}
{"bond": "B-O", "radicals_formed": "NC(=O)CCC[B]O + [OH]", "bond_dissociation_enthalpy_kcal_per_mol": 150.1}

NC(=O)CCCC(N)=O:

{"bond": "C-C", "radicals_formed": "[CH2]C(N)=O + [CH2]CC(N)=O", "bond_dissociation_enthalpy_kcal_per_mol": 89.5}
{"bond": "C-C", "radicals_formed": "N[C]=O + [CH2]CCC(N)=O", "bond_dissociation_enthalpy_kcal_per_mol": 90.6}
{"bond": "C-H", "radicals_formed": "NC(=O)[CH]CCC(N)=O + [H]", "bond_dissociation_enthalpy_kcal_per_mol": 96.0}
{"bond": "C-H", "radicals_formed": "NC(=O)C[CH]CC(N)=O + [H]", "bond_dissociation_enthalpy_kcal_per_mol": 98.8}
{"bond": "C-N", "radicals_formed": "[NH2] + NC(=O)CCC[C]=O", "bond_dissociation_enthalpy_kcal_per_mol": 100.4}
{"bond": "N-H", "radicals_formed": "[NH]C(=O)CCCC(N)=O + [H]", "bond_dissociation_enthalpy_kcal_per_mol": 113.8}

NC(=O)CCCC1CC1:

{"bond": "C-C", "radicals_formed": "[CH2]C(N)=O + [CH2]CC1CC1", "bond_dissociation_enthalpy_kcal_per_mol": 86.5}
{"bond": "C-C", "radicals_formed": "[CH2]CC(N)=O + [CH2]C1CC1", "bond_dissociation_enthalpy_kcal_per_mol": 86.9}
{"bond": "C-C", "radicals_formed": "N[C]=O + [CH2]CCC1CC1", "bond_dissociation_enthalpy_kcal_per_mol": 87.6}
{"bond": "C-H", "radicals_formed": "NC(=O)[CH]CCC1CC1 + [H]", "bond_dissociation_enthalpy_kcal_per_mol": 94.2}
{"bond": "C-H", "radicals_formed": "NC(=O)CC[CH]C1CC1 + [H]", "bond_dissociation_enthalpy_kcal_per_mol": 97.2}
{"bond": "C-N", "radicals_formed": "[NH2] + O=[C]CCCC1CC1", "bond_dissociation_enthalpy_kcal_per_mol": 98.5}
{"bond": "C-C", "radicals_formed": "[CH2]CCC(N)=O + [CH]1CC1", "bond_dissociation_enthalpy_kcal_per_mol": 98.8}
{"bond": "C-H", "radicals_formed": "NC(=O)C[CH]CC1CC1 + [H]", "bond_dissociation_enthalpy_kcal_per_mol": 99.6}
{"bond": "C-H", "radicals_formed": "NC(=O)CCC[C]1CC1 + [H]", "bond_dissociation_enthalpy_kcal_per_mol": 106.1}
{"bond": "C-H", "radicals_formed": "NC(=O)CCCC1[CH]C1 + [H]", "bond_dissociation_enthalpy_kcal_per_mol": 108.4}
{"bond": "N-H", "radicals_formed": "[NH]C(=O)CCCC1CC1 + [H]", "bond_dissociation_enthalpy_kcal_per_mol": 112.1}